Reaction enthalpies from bond strengths, calculated (gas phase, 298.15 K, bond dissociation enthalpies in kcal/mol, ±0.5 kcal/mol):

C#Cc1cc(CN)no1 + CCl (chloromethane) → C#Cc1cc(C)no1 + NCCl
Broken: C-C in C#Cc1cc(CN)no1 101.8, C-Cl in CCl (chloromethane) 83.6
Formed: C-C in C#Cc1cc(C)no1 110.3, C-Cl in NCCl 81.9
ΔH = 185.4 - 192.2 = -6.8 kcal/mol

C#Cc1cc(OC)on1 + ClCl (chlorine) → C#CCl (chloroacetylene) + COc1cc(Cl)no1
Broken: C-C in C#Cc1cc(OC)on1 140.8, Cl-Cl in ClCl (chlorine) 57.8
Formed: C-Cl in C#CCl (chloroacetylene) 109.6, C-Cl in COc1cc(Cl)no1 97.6
ΔH = 198.6 - 207.2 = -8.6 kcal/mol

C=C(C)c1cc(-c2ccc(F)cc2)on1 + S (hydrogen sulfide) → Fc1ccc(-c2cc(S)no2)cc1 + C=CC (propene)
Broken: C-C in C=C(C)c1cc(-c2ccc(F)cc2)on1 120.0, S-H in S (hydrogen sulfide) 90.9
Formed: C-S in Fc1ccc(-c2cc(S)no2)cc1 92.2, C-H in C=CC (propene) 107.6
ΔH = 210.9 - 199.8 = 11.1 kcal/mol